Calculated heats of reaction (gas phase, 298.15 K, from a machine-learned potential, ±3 kJ/mol)

reaction: heat of reaction (kJ/mol)
CC(=O)OC1CCCC(N)O1 + methane, C = ethane, CC + NC1CCCC(OC=O)O1: 58
CC(=O)OC1CCCC(N)O1 + water, O = acetic acid, CC(=O)O + NC1CCCC(O)O1: 4
CC(=O)OC1CCCC(O)O1 = CC(=O)OC1CCCC(=O)O1 + hydrogen, [H][H]: 34
CC(=O)OC1CCCC(O)O1 + chlorine, ClCl = CC(=O)OC1CCC(Cl)C(O)O1 + hydrogen chloride, Cl: -124
CC(=O)OC1CCCC(OC(C)=O)O1 + chlorine, ClCl = CC(=O)OC1CCCC(Cl)(OC(C)=O)O1 + hydrogen chloride, Cl: -116
CC(=O)OC1CCCC(OC(C)=O)O1 + water, O = acetic acid, CC(=O)O + CC(=O)OC1CCCC(O)O1: 4
CC(=O)OC1CCCCO1 + methane, C = ethane, CC + O=COC1CCCCO1: 42
CC(=O)OC1CCCCO1 + chlorine, ClCl = CC(=O)OC1(Cl)CCCCO1 + hydrogen chloride, Cl: -122
CC(C)(C)C1CCCC(C(F)(F)F)O1 + chlorine, ClCl = CC(C)(C)C1CCCC(Cl)(C(F)(F)F)O1 + hydrogen chloride, Cl: -129
CC(C)(C)C1CCCC(C(F)(F)F)O1 + chlorine, ClCl = CC(C)(C)C1CC(Cl)CC(C(F)(F)F)O1 + hydrogen chloride, Cl: -130
CC(C)(C)C1CCCC(CN)O1 + methane, C = ethane, CC + CC(C)C1CCCC(CN)O1: 19
CC(C)(C)C1CCCC(CN)O1 + chlorine, ClCl = CC(C)(CCl)C1CCCC(CN)O1 + hydrogen chloride, Cl: -116